## Calculated geometry (isolated molecules, Å, at the energy minimum)

18
C6H9NO2
H -1.728 1.763 2.430
N 0.380 0.329 -2.016
H -0.166 1.858 3.290
H 2.194 -1.780 -1.482
C -0.053 -0.137 -0.908
C -0.765 0.756 0.045
O 0.974 -0.703 -2.753
H -0.888 1.743 -0.402
H 0.552 -1.868 0.234
C -0.654 1.919 2.323
H 1.030 -2.728 -2.446
H -1.772 0.374 0.246
H -0.775 -2.146 -0.912
C 1.173 -1.823 -1.864
O 0.909 0.241 1.675
H -0.513 2.915 1.903
C -0.063 0.900 1.385
C 0.165 -1.614 -0.748
SMILES: CC(=O)CC1=NOCC1